Enthalpies of isomers (calculated, isolated molecules, 298.15 K)

**C8H6N2 (±1.9 kJ/mol)**

isomer: relative enthalpy (kJ/mol)
C#Cc1ncc(C=C)cn1: 167.5
C#Cc1cnc(C=C)nc1: 145.0
C#Cc1cnc(C=C)cn1: 169.4
C=Cc1ncccc1C#N: 0.0
C#Cc1ccnc(C=C)n1: 149.6
C#Cc1ccc(C=C)nn1: 247.8

**C4H7NO2S (±1.5 kJ/mol)**

C[S@@](=O)C1=NOCC1: 301.2
N[C@@H]1COC(=O)[C@@H]1S: 29.0
C=CN[C@@H](S)C(=O)O: 59.5
C#CCS(=O)(=O)NC: 243.6
CC(=O)NCC(O)=S: 0.0

**C14H13NO2S (±1.2 kJ/mol)**

Cc1ccc(CC(=O)O/N=C/c2cccs2)cc1: 0.0
Cc1ccc(CC(=O)O/N=C\c2cccs2)cc1: 1.0

**C4H7NO2S (±0.8 kJ/mol)**

CC(=O)N[C@@H]1O[C@H]1S: 4.1
CC(=O)N[C@@H]1O[C@@H]1S: 0.0